## Calculated reaction enthalpies from bond strengths (gas phase, 298.15 K, bond dissociation enthalpies in kJ/mol, machine-learned potential, ±2 kJ/mol)

CNc1nc[nH]c1C#N + hydrogen chloride (Cl) → CNc1nc[nH]c1Cl + hydrogen cyanide (C#N)
Broken: C-C in CNc1nc[nH]c1C#N 560.0, Cl-H in hydrogen chloride (Cl) 431.1
Formed: C-Cl in CNc1nc[nH]c1Cl 381.1, C-H in hydrogen cyanide (C#N) 528.3
ΔH = 991.1 - 909.4 = 81.7 kJ/mol

COC(=O)COC(=S)CS(C)=O + hydrogen sulfide (S) → CS(=O)CS + COC(=O)COC=S
Broken: C-C in COC(=O)COC(=S)CS(C)=O 375.5, S-H in hydrogen sulfide (S) 380.5
Formed: C-S in CS(=O)CS 316.3, C-H in COC(=O)COC=S 407.4
ΔH = 756.0 - 723.7 = 32.3 kJ/mol

CC(=O)C(CO)Cc1cccs1 + ammonia (N) → NC(=O)C(CO)Cc1cccs1 + methane (C)
Broken: C-C in CC(=O)C(CO)Cc1cccs1 358.6, N-H in ammonia (N) 448.6
Formed: C-N in NC(=O)C(CO)Cc1cccs1 420.2, C-H in methane (C) 438.0
ΔH = 807.2 - 858.2 = -51.0 kJ/mol

CCCC(C)(C)SC + chlorine (ClCl) → CCCCl + CSC(C)(C)Cl
Broken: C-C in CCCC(C)(C)SC 341.3, Cl-Cl in chlorine (ClCl) 242.0
Formed: C-Cl in CCCCl 356.2, C-Cl in CSC(C)(C)Cl 329.8
ΔH = 583.3 - 686.0 = -102.7 kJ/mol